**Computed bonds broken and formed (gas phase, 298.15 K, bond dissociation enthalpies in kJ/mol, machine-learned potential, ±2 kJ/mol)**

CSC(CCC#N)N=O + hydrogen chloride, Cl → CSC(CCl)N=O + acetonitrile, CC#N: ΔH 27.6 kJ/mol
  broken: C-C in CSC(CCC#N)N=O 344.1, Cl-H in hydrogen chloride, Cl 431.1
  formed: C-Cl in CSC(CCl)N=O 344.5, C-H in acetonitrile, CC#N 403.1